Calculated heats of reaction (isolated molecules, 298.15 K, ±0.4 to 0.9 kcal/mol):

reaction: type; heat of reaction (kcal/mol)
CC(=O)OCC(Cl)c1ccc(C)cc1 + O (water) = CC(=O)O (acetic acid) + Cc1ccc(C(Cl)CO)cc1: hydrolysis of the C(=O)-O bond; 2.2
CC(=O)OCC(Cl)c1ccc(C)cc1 + O[N+](=O)[O-] (nitric acid) = CC(=O)OCC(Cl)c1ccc(C)c([N+](=O)[O-])c1 + O (water): nitration of the aromatic ring with nitric acid; -29.1
CC(=O)OCC(Cl)c1ccc(C)cc1 + C (methane) = CC (ethane) + Cc1ccc(C(Cl)COC=O)cc1: exchange of groups with methane; 10.4
CC(=O)OCC(Cl)c1ccc(C)cc1 + C (methane) = COC(C)=O (methyl acetate) + Cc1ccc(C(C)Cl)cc1: exchange of groups with methane; 4.6
CC(C)(C)C(Cl)CO = CC(C)(C)C(Cl)C=O + [H][H] (hydrogen): loss of hydrogen from the alcohol; 19.7
CC(C)(C)C(Cl)CO = C=C(Cl)C(C)(C)C + O (water): loss of water; 8.7
CC(C)(C)C(Cl)CO + ClCl (chlorine) = CC(C)(CCl)C(Cl)CO + Cl (hydrogen chloride): chlorination of a saturated carbon; -28.2
CC(C)(C)C(Cl)CO + C (methane) = CC(Cl)C(C)(C)C + CO (methanol): exchange of groups with methane; 6.1
CC(C)C(Cl)Cc1ccccc1 + C (methane) = CC(C)CCl + CCc1ccccc1 (ethylbenzene): exchange of groups with methane; 5.6
CC(C)C(Cl)Cc1ccccc1 + ClCl (chlorine) = CC(C)C(Cl)Cc1ccc(Cl)cc1 + Cl (hydrogen chloride): chlorination of the aromatic ring; -29.3
CC(C)C(Cl)Cc1ccccc1 + O[N+](=O)[O-] (nitric acid) = CC(C)C(Cl)Cc1cccc([N+](=O)[O-])c1 + O (water): nitration of the aromatic ring with nitric acid; -30.5
CC(C)C(Cl)Cc1ccccc1 + ClCl (chlorine) = CC(C)C(Cl)C(Cl)c1ccccc1 + Cl (hydrogen chloride): chlorination of a saturated carbon; -28.1
CC(C)CC(Cl)CCO = C=CC(Cl)CC(C)C + O (water): loss of water; 9.4
CC(C)CC(Cl)CCO + ClCl (chlorine) = CC(CCl)CC(Cl)CCO + Cl (hydrogen chloride): chlorination of a saturated carbon; -28.9
CC(C)CC(Cl)CCO = CC(C)C=CCCO + Cl (hydrogen chloride): loss of hydrogen chloride; 14.6
CC(C)CC(Cl)CCO = CC(C)CC=CCO + Cl (hydrogen chloride): loss of hydrogen chloride; 15.8
CC(C)CC(Cl)Oc1ccccc1 + ClCl (chlorine) = CC(C)CC(Cl)Oc1cccc(Cl)c1 + Cl (hydrogen chloride): chlorination of the aromatic ring; -27.6
CC(C)CC(Cl)Oc1ccccc1 + ClCl (chlorine) = CC(C)(Cl)CC(Cl)Oc1ccccc1 + Cl (hydrogen chloride): chlorination of a saturated carbon; -31.7
CC(C)CC(Cl)Oc1ccccc1 + ClCl (chlorine) = CC(C)CC(Cl)(Cl)Oc1ccccc1 + Cl (hydrogen chloride): chlorination of a saturated carbon; -24.8
CC(C)CC(Cl)Oc1ccccc1 + O (water) = CC(C)CC(O)Oc1ccccc1 + Cl (hydrogen chloride): exchange of chlorine for hydroxyl; 0.1
CC(C)Cl + ClCl (chlorine) = CC(C)(Cl)Cl + Cl (hydrogen chloride): chlorination of a saturated carbon; -28.7
CC(C)Cl + C (methane) = CC (ethane) + CCCl (chloroethane): exchange of groups with methane; 5.9
CC(C)Cl = C=CC (propene) + Cl (hydrogen chloride): loss of hydrogen chloride; 17.7
CC(C)Cl + O (water) = CC(C)O (2-propanol) + Cl (hydrogen chloride): exchange of chlorine for hydroxyl; 5.5
CC(Cl)B(O)O + O (water) = CC(O)B(O)O + Cl (hydrogen chloride): exchange of chlorine for hydroxyl; 6.4
CC(Cl)B(O)O + ClCl (chlorine) = OB(O)C(Cl)CCl + Cl (hydrogen chloride): chlorination of a saturated carbon; -27.5
CC(Cl)B(O)O = C=CB(O)O + Cl (hydrogen chloride): loss of hydrogen chloride; 16.3
CC(Cl)B(O)O + ClCl (chlorine) = CC(Cl)(Cl)B(O)O + Cl (hydrogen chloride): chlorination of a saturated carbon; -27.3
CC(Cl)Br + O (water) = CC(O)Br + Cl (hydrogen chloride): exchange of chlorine for hydroxyl; -0.9
CC(Cl)Br = C=CBr + Cl (hydrogen chloride): loss of hydrogen chloride; 15.5
CC(Cl)Br + N (ammonia) = CC(N)Cl + Br (hydrogen bromide): exchange of bromine for amino; -4.1
CC(Cl)Br + ClCl (chlorine) = CC(Cl)(Cl)Br + Cl (hydrogen chloride): chlorination of a saturated carbon; -23.9